Bond lengths and angles of O=C1N[C@H]([SiH3])[C@H]1Oc1ccccc1 (computed, isolated molecules, atoms numbered as in the SMILES, hydrogens last)

{"bond": "O1=C2", "length_angstrom": 1.202}
{"bond": "C2-N3", "length_angstrom": 1.364}
{"bond": "N3-C4", "length_angstrom": 1.476}
{"bond": "C4-Si5", "length_angstrom": 1.882}
{"bond": "C4-C6", "length_angstrom": 1.552}
{"bond": "C6-O7", "length_angstrom": 1.398}
{"bond": "O7-C8", "length_angstrom": 1.375}
{"bond": "C8:C9", "length_angstrom": 1.392}
{"bond": "C9:C10", "length_angstrom": 1.387}
{"bond": "C10:C11", "length_angstrom": 1.393}
{"bond": "C11:C12", "length_angstrom": 1.388}
{"bond": "C12:C13", "length_angstrom": 1.394}
{"bond": "C6-C2", "length_angstrom": 1.558}
{"bond": "C13:C8", "length_angstrom": 1.390}

{"angle": "O1-C2-N3", "value_degrees": 133.3}
{"angle": "O1-C2-C6", "value_degrees": 136.0}
{"angle": "N3-C2-C6", "value_degrees": 90.7}
{"angle": "C2-N3-C4", "value_degrees": 96.4}
{"angle": "N3-C4-Si5", "value_degrees": 115.5}
{"angle": "N3-C4-C6", "value_degrees": 86.8}
{"angle": "Si5-C4-C6", "value_degrees": 117.3}
{"angle": "C4-C6-O7", "value_degrees": 111.8}
{"angle": "C4-C6-C2", "value_degrees": 85.9}
{"angle": "O7-C6-C2", "value_degrees": 118.4}
{"angle": "C6-O7-C8", "value_degrees": 116.8}
{"angle": "O7-C8-C9", "value_degrees": 115.9}
{"angle": "O7-C8-C13", "value_degrees": 123.2}
{"angle": "C9-C8-C13", "value_degrees": 120.9}